# Conformers, calculated (gas phase, atoms numbered as in the SMILES, hydrogens last, ±0.4 kJ/mol)

## C#CCCC(=O)N=C

| conformer | shape | ΔE (kJ/mol) |
| --- | --- | --- |
| 1 | C2-C3-C4-C5 -59°; C3-C4-C5-O6 139°; C4-C5-N7-C8 125° | 0.00 |
| 2 | C2-C3-C4-C5 70°; C3-C4-C5-O6 23°; C4-C5-N7-C8 129° | 0.41 |
| 3 | C2-C3-C4-C5 179°; C3-C4-C5-O6 104°; C4-C5-N7-C8 -133° | 4.54 |
| 4 | C2-C3-C4-C5 -180°; C3-C4-C5-O6 0°; C4-C5-N7-C8 -179° | 5.01 |

## O=C(O)NC(=S)N[N+](=O)[O-]

| conformer | shape | ΔE (kJ/mol) |
| --- | --- | --- |
| 1 | O1-C2-O3-H11 -180°; O1-C2-N4-C5 180°; C2-N4-C5-S6 0°; N4-C5-N7-N8 0°; C5-N7-N8-O9 180°; hydrogen bond N4-H···O10 1.87 Å | 0.00 |
| 2 | O1-C2-O3-H11 0°; O1-C2-N4-C5 1°; C2-N4-C5-S6 178°; N4-C5-N7-N8 178°; C5-N7-N8-O9 2°; hydrogen bond N7-H···O1 1.83 Å | 6.54 |
| 3 | O1-C2-O3-H11 0°; O1-C2-N4-C5 1°; C2-N4-C5-S6 0°; N4-C5-N7-N8 -1°; C5-N7-N8-O9 -179°; hydrogen bond N4-H···O10 1.84 Å | 12.52 |
| 4 | O1-C2-O3-H11 0°; O1-C2-N4-C5 -3°; C2-N4-C5-S6 -153°; N4-C5-N7-N8 51°; C5-N7-N8-O9 169° | 15.97 |
| 5 | O1-C2-O3-H11 0°; O1-C2-N4-C5 -179°; C2-N4-C5-S6 -1°; N4-C5-N7-N8 4°; C5-N7-N8-O9 -3°; hydrogen bond N4-H···O9 1.84 Å | 17.76 |

## O=C(/C=C\C(F)(F)F)Cc1ccc(F)cc1

| conformer | shape | ΔE (kJ/mol) |
| --- | --- | --- |
| 1 | O1-C2-C3-C4 121°; C3-C4-C5-F6 94°; O1-C2-C9-C10 110°; C2-C9-C10-C11 105° | 0.00 |
| 2 | O1-C2-C3-C4 121°; C3-C4-C5-F6 95°; O1-C2-C9-C10 108°; C2-C9-C10-C11 110° | 0.09 |
| 3 | O1-C2-C3-C4 34°; C3-C4-C5-F6 160°; O1-C2-C9-C10 -124°; C2-C9-C10-C11 56° | 3.00 |

## CN(C)CO[SiH2]S(C)(=O)=O

| conformer | shape | ΔE (kJ/mol) |
| --- | --- | --- |
| 1 | C1-N2-C4-O5 -66°; N2-C4-O5-Si6 147°; C4-O5-Si6-S7 -67°; O5-Si6-S7-C8 -68° | 0.00 |
| 2 | C1-N2-C4-O5 65°; N2-C4-O5-Si6 172°; C4-O5-Si6-S7 69°; O5-Si6-S7-C8 66° | 2.36 |
| 3 | C1-N2-C4-O5 68°; N2-C4-O5-Si6 -136°; C4-O5-Si6-S7 64°; O5-Si6-S7-C8 -174° | 3.67 |
| 4 | C1-N2-C4-O5 -75°; N2-C4-O5-Si6 -93°; C4-O5-Si6-S7 41°; O5-Si6-S7-C8 60° | 4.32 |
| 5 | C1-N2-C4-O5 -65°; N2-C4-O5-Si6 -161°; C4-O5-Si6-S7 -67°; O5-Si6-S7-C8 169° | 7.57 |